Effects of one substituent (computed, isolated molecules, 298.15 K, ±2 kJ/mol)

Bond dissociation enthalpy

substituent	molecule	product	bond dissociation enthalpy (kJ/mol)
trifluoromethoxy	FC(F)(F)OC1C=CCC=C1	FC(F)(F)OC1[C]=CCC=C1 + [H]	468.8
carboxymethyl	O=C(O)CC1C=CCC=C1	O=C(O)CC1[C]=CCC=C1 + [H]	462.7
oxiranyl	C1=CC(C2CO2)C=CC1	[C]1=CCC=CC1C1CO1 + [H]	460.7
chloro	ClC1C=CCC=C1	ClC1[C]=CCC=C1 + [H]	467.8
methylsulfonyl	CS(=O)(=O)C1C=CCC=C1	CS(=O)(=O)C1[C]=CCC=C1 + [H]	469.7
cyclopropyl	C1=CC(C2CC2)C=CC1	[C]1=CCC=CC1C1CC1 + [H]	460.9
2-thienyl	C1=CC(c2cccs2)C=CC1	[C]1=CCC=CC1c1cccs1 + [H]	463.3
propynyl	CC#CC1C=CCC=C1	CC#CC1[C]=CCC=C1 + [H]	464.1
nitro	O=[N+]([O-])C1C=CCC=C1	O=[N+]([O-])C1[C]=CCC=C1 + [H]	466.9
isopropenyl	C=C(C)C1C=CCC=C1	C=C(C)C1[C]=CCC=C1 + [H]	460.7
4-aminophenyl	Nc1ccc(C2C=CCC=C2)cc1	Nc1ccc(C2[C]=CCC=C2)cc1 + [H]	461.6
H	C1=CCC=CC1	[C]1=CCC=CC1 + [H]	459.3
benzyl	C1=CC(Cc2ccccc2)C=CC1	[C]1=CCC=CC1Cc1ccccc1 + [H]	459.7
dimethylamino	CN(C)C1C=CCC=C1	CN(C)C1[C]=CCC=C1 + [H]	456.4
cyclobutyl	C1=CC(C2CCC2)C=CC1	[C]1=CCC=CC1C1CCC1 + [H]	459.3
dimethylphosphino	CP(C)C1C=CCC=C1	CP(C)C1[C]=CCC=C1 + [H]	462.3
propargyl	C#CCC1C=CCC=C1	C#CCC1[C]=CCC=C1 + [H]	463.0
formyl	O=CC1C=CCC=C1	O=CC1[C]=CCC=C1 + [H]	462.4
aminomethyl	NCC1C=CCC=C1	NCC1[C]=CCC=C1 + [H]	459.1
fluoromethyl	FCC1C=CCC=C1	FCC1[C]=CCC=C1 + [H]	460.3
methylsulfinyl	CS(=O)C1C=CCC=C1	CS(=O)C1[C]=CCC=C1 + [H]	464.0
methoxy	COC1C=CCC=C1	COC1[C]=CCC=C1 + [H]	462.9
mercapto	SC1C=CCC=C1	SC1[C]=CCC=C1 + [H]	465.7
allyl	C=CCC1C=CCC=C1	C=CCC1[C]=CCC=C1 + [H]	459.5
silyl	[SiH3]C1C=CCC=C1	[SiH3]C1[C]=CCC=C1 + [H]	459.6
trimethylsilyl	C[Si](C)(C)C1C=CCC=C1	C[Si](C)(C)C1[C]=CCC=C1 + [H]	458.1
4-methylphenyl	Cc1ccc(C2C=CCC=C2)cc1	Cc1ccc(C2[C]=CCC=C2)cc1 + [H]	461.9
ethyl	CCC1C=CCC=C1	CCC1[C]=CCC=C1 + [H]	458.8
acetyl	CC(=O)C1C=CCC=C1	CC(=O)C1[C]=CCC=C1 + [H]	459.8
4-chlorophenyl	Clc1ccc(C2C=CCC=C2)cc1	Clc1ccc(C2[C]=CCC=C2)cc1 + [H]	462.2
hydroxymethyl	OCC1C=CCC=C1	OCC1[C]=CCC=C1 + [H]	459.7
methoxycarbonyl	COC(=O)C1C=CCC=C1	COC(=O)C1[C]=CCC=C1 + [H]	464.9
4-(trifluoromethyl)phenyl	FC(F)(F)c1ccc(C2C=CCC=C2)cc1	FC(F)(F)c1ccc(C2[C]=CCC=C2)cc1 + [H]	462.5
carboxy	O=C(O)C1C=CCC=C1	O=C(O)C1[C]=CCC=C1 + [H]	465.6
phenoxy	C1=CC(Oc2ccccc2)C=CC1	[C]1=CCC=CC1Oc1ccccc1 + [H]	461.8
vinyl	C=CC1C=CCC=C1	C=CC1[C]=CCC=C1 + [H]	461.5
2-furyl	C1=CC(c2ccco2)C=CC1	[C]1=CCC=CC1c1ccco1 + [H]	463.0
amino	NC1C=CCC=C1	NC1[C]=CCC=C1 + [H]	459.9
4-fluorophenyl	Fc1ccc(C2C=CCC=C2)cc1	Fc1ccc(C2[C]=CCC=C2)cc1 + [H]	462.1
chloromethyl	ClCC1C=CCC=C1	ClCC1[C]=CCC=C1 + [H]	460.5

substituent	molecule	product	bond dissociation enthalpy (kJ/mol)
cyclopropyl	C1OCC(C2CC2)O1	[CH]1OCC(C2CC2)O1 + [H]	390.9
benzyl	c1ccc(CC2COCO2)cc1	[CH]1OCC(Cc2ccccc2)O1 + [H]	391.2
phenoxy	c1ccc(OC2COCO2)cc1	[CH]1OCC(Oc2ccccc2)O1 + [H]	399.7
4-cyanophenyl	N#Cc1ccc(C2COCO2)cc1	N#Cc1ccc(C2CO[CH]O2)cc1 + [H]	392.3
vinyl	C=CC1COCO1	C=CC1CO[CH]O1 + [H]	392.8
2-hydroxyethyl	OCCC1COCO1	OCCC1CO[CH]O1 + [H]	392.9
acetoxy	CC(=O)OC1COCO1	CC(=O)OC1CO[CH]O1 + [H]	397.4
4-chlorophenyl	Clc1ccc(C2COCO2)cc1	Clc1ccc(C2CO[CH]O2)cc1 + [H]	391.3
methoxycarbonyl	COC(=O)C1COCO1	COC(=O)C1CO[CH]O1 + [H]	395.7
4-methoxyphenyl	COc1ccc(C2COCO2)cc1	COc1ccc(C2CO[CH]O2)cc1 + [H]	390.5
carboxy	O=C(O)C1COCO1	O=C(O)C1CO[CH]O1 + [H]	398.5
methyl	CC1COCO1	CC1CO[CH]O1 + [H]	392.1
2-oxopropyl	CC(=O)CC1COCO1	CC(=O)CC1CO[CH]O1 + [H]	392.3
phenyl	c1ccc(C2COCO2)cc1	[CH]1OCC(c2ccccc2)O1 + [H]	390.8
dihydroxyboryl	OB(O)C1COCO1	OB(O)C1CO[CH]O1 + [H]	390.4
4-fluorophenyl	Fc1ccc(C2COCO2)cc1	Fc1ccc(C2CO[CH]O2)cc1 + [H]	391.0
difluoromethyl	FC(F)C1COCO1	FC(F)C1CO[CH]O1 + [H]	395.5
chloro	ClC1COCO1	ClC1CO[CH]O1 + [H]	397.4
ethyl	CCC1COCO1	CCC1CO[CH]O1 + [H]	390.9
methylthio	CSC1COCO1	CSC1CO[CH]O1 + [H]	398.4
amino	NC1COCO1	NC1CO[CH]O1 + [H]	391.1
4-aminophenyl	Nc1ccc(C2COCO2)cc1	Nc1ccc(C2CO[CH]O2)cc1 + [H]	389.8
hydroxymethyl	OCC1COCO1	OCC1CO[CH]O1 + [H]	392.3
isopropenyl	C=C(C)C1COCO1	C=C(C)C1CO[CH]O1 + [H]	391.9
cyano	N#CC1COCO1	N#CC1CO[CH]O1 + [H]	397.4
acetamido	CC(=O)NC1COCO1	CC(=O)NC1CO[CH]O1 + [H]	395.8
fluoro	FC1COCO1	FC1CO[CH]O1 + [H]	398.5
tert-butyl	CC(C)(C)C1COCO1	CC(C)(C)C1CO[CH]O1 + [H]	391.5
propargyl	C#CCC1COCO1	C#CCC1CO[CH]O1 + [H]	392.6
aminomethyl	NCC1COCO1	NCC1CO[CH]O1 + [H]	391.1
4-methylphenyl	Cc1ccc(C2COCO2)cc1	Cc1ccc(C2CO[CH]O2)cc1 + [H]	390.6
2-thienyl	c1csc(C2COCO2)c1	[CH]1OCC(c2cccs2)O1 + [H]	395.5
methoxymethyl	COCC1COCO1	COCC1CO[CH]O1 + [H]	392.4
cyanomethyl	N#CCC1COCO1	N#CCC1CO[CH]O1 + [H]	394.9
methoxy	COC1COCO1	COC1CO[CH]O1 + [H]	397.3
fluoromethyl	FCC1COCO1	FCC1CO[CH]O1 + [H]	394.1
hydroxy	OC1COCO1	OC1CO[CH]O1 + [H]	398.2
carboxymethyl	O=C(O)CC1COCO1	O=C(O)CC1CO[CH]O1 + [H]	393.5
2-furyl	c1coc(C2COCO2)c1	[CH]1OCC(c2ccco2)O1 + [H]	392.9
formyl	O=CC1COCO1	O=CC1CO[CH]O1 + [H]	395.0

Hydrolysis of the C(=O)-N bond with O

substituent	molecule	product	reaction enthalpy (kJ/mol)
ethyl	CCCC(=O)N(C)CSC	CCCC(=O)O + CNCSC	22.4
fluoro	CSCN(C)C(=O)CF	CNCSC + O=C(O)CF	28.6
dimethylamino	CSCN(C)C(=O)CN(C)C	CN(C)CC(=O)O + CNCSC	24.3
methylthio	CSCC(=O)N(C)CSC	CNCSC + CSCC(=O)O	32.1
isopropyl	CSCN(C)C(=O)CC(C)C	CC(C)CC(=O)O + CNCSC	23.4
H	CSCN(C)C(C)=O	CC(=O)O + CNCSC	22.6
chloro	CSCN(C)C(=O)CCl	CNCSC + O=C(O)CCl	32.7
mercapto	CSCN(C)C(=O)CS	CNCSC + O=C(O)CS	29.3
methyl	CCC(=O)N(C)CSC	CCC(=O)O + CNCSC	22.2
ethynyl	C#CCC(=O)N(C)CSC	C#CCC(=O)O + CNCSC	31.5
acetoxy	CSCN(C)C(=O)COC(C)=O	CC(=O)OCC(=O)O + CNCSC	30.9
cyclopropyl	CSCN(C)C(=O)CC1CC1	CNCSC + O=C(O)CC1CC1	23.8
hydroxymethyl	CSCN(C)C(=O)CCO	CNCSC + O=C(O)CCO	27.9
phenyl	CSCN(C)C(=O)Cc1ccccc1	CNCSC + O=C(O)Cc1ccccc1	31.4
amino	CSCN(C)C(=O)CN	CNCSC + NCC(=O)O	23.7
carboxy	CSCN(C)C(=O)CC(=O)O	CNCSC + O=C(O)CC(=O)O	37.0
methylsulfonyl	CSCN(C)C(=O)CS(C)(=O)=O	CNCSC + CS(=O)(=O)CC(=O)O	42.4
dihydroxyboryl	CSCN(C)C(=O)CB(O)O	CNCSC + O=C(O)CB(O)O	19.8
bromo	CSCN(C)C(=O)CBr	CNCSC + O=C(O)CBr	36.0
trifluoromethyl	CSCN(C)C(=O)CC(F)(F)F	CNCSC + O=C(O)CC(F)(F)F	28.1
acetyl	CSCN(C)C(=O)CC(C)=O	CC(=O)CC(=O)O + CNCSC	30.9
nitro	CSCN(C)C(=O)C[N+](=O)[O-]	CNCSC + O=C(O)C[N+](=O)[O-]	36.3
4-cyanophenyl	CSCN(C)C(=O)Cc1ccc(C#N)cc1	CNCSC + N#Cc1ccc(CC(=O)O)cc1	31.6
benzyl	CSCN(C)C(=O)CCc1ccccc1	CNCSC + O=C(O)CCc1ccccc1	29.9
methoxycarbonyl	COC(=O)CC(=O)N(C)CSC	CNCSC + COC(=O)CC(=O)O	30.7
cyano	CSCN(C)C(=O)CC#N	CNCSC + N#CCC(=O)O	34.2
tert-butyl	CSCN(C)C(=O)CC(C)(C)C	CC(C)(C)CC(=O)O + CNCSC	21.4
aminomethyl	CSCN(C)C(=O)CCN	CNCSC + NCCC(=O)O	26.2
vinyl	C=CCC(=O)N(C)CSC	C=CCC(=O)O + CNCSC	23.6
hydroxy	CSCN(C)C(=O)CO	CNCSC + O=C(O)CO	32.9
methoxy	COCC(=O)N(C)CSC	CNCSC + COCC(=O)O	27.7
formyl	CSCN(C)C(=O)CC=O	CNCSC + O=CCC(=O)O	30.4